## Calculated interaction energies (isolated molecules, molecules kept rigid in the shapes that they have in contact, zero with the same shapes far apart, machine-learned potential, ±0.1 kcal/mol)

### N#CC=C=O and hydrogen cyanide (C#N), N···H

distance (Å)	energy (kcal/mol)
1.77	-2.8
1.97	-5.1
2.17	-5.6
2.37	-5.3
2.57	-4.7
2.87	-3.8
3.17	-3.1
3.67	-2.1
4.17	-1.5
5.17	-0.9
6.17	-0.6
8.17	-0.3

### hydrogen cyanide (C#N) and acetonitrile (CC#N), H···N

distance (Å)	energy (kcal/mol)
1.76	-3.0
1.96	-5.4
2.16	-5.9
2.36	-5.6
2.56	-5.0
2.86	-4.1
3.16	-3.3
3.66	-2.3
4.16	-1.7
5.16	-1.0
6.16	-0.6
8.16	-0.3